## Isomers, calculated (isolated molecules, 298.15 K)

### C12H23N3O5S (±0.9 kcal/mol)

| isomer | enthalpy above the lowest of these (kcal/mol) |
| --- | --- |
| NC[C@@H]1[C@@H]2CNCC[C@H]2CN[C@@]1(CO)S(=O)(=O)CC(=O)O | 0.0 |
| CCO[C@@H]1C[C@@H](/C=N/O)C[C@@]2(S(N)(=O)=O)NCCC[C@]12O | 36.6 |

### C18H32N2O3S (±1 kcal/mol)

| isomer | enthalpy above the lowest of these (kcal/mol) |
| --- | --- |
| CN[C@@H]1CO[C@H]2CC(C(C)=O)(C(C)=O)C[C@@H](N(C)C)[C@@H]2[C@@H](SC)C1 | 0.0 |
| CCOC[C@@H](CO)[C@H]1CCC[C@](OCC)(N(C)c2ccns2)CC1 | 8.0 |
| C#CN([C@@H]1CCCN[C@H]1C(C)(C)C)S(=O)(=O)[C@@H]1CCCCCCO1 | 39.6 |

### C10H14FNO (±0.6 kcal/mol)

| isomer | enthalpy above the lowest of these (kcal/mol) |
| --- | --- |
| COC[C@@H](F)Cc1ccc(N)cc1 | 0.0 |
| CN(C)C[C@@H](O)c1ccc(F)cc1 | 4.0 |
| CN(C)[C@@H](F)COc1ccccc1 | 9.2 |

### C11H8F3N5S (±0.3 kcal/mol)

| isomer | enthalpy above the lowest of these (kcal/mol) |
| --- | --- |
| CSc1cnnc(/C=N/c2cnccn2)c1C(F)(F)F | 0.0 |
| CSc1cnnc(/C=N\c2cnccn2)c1C(F)(F)F | 0.9 |

### C10H16O3 (±0.2 kcal/mol)

| isomer | enthalpy above the lowest of these (kcal/mol) |
| --- | --- |
| COC(=O)[C@@H]1CCC[C@]1(C)C(C)=O | 0.0 |
| COC(=O)[C@@H]1CCC[C@@]1(C)C(C)=O | 0.3 |

### C7H14BClO3 (±0.2 kcal/mol)

| isomer | enthalpy above the lowest of these (kcal/mol) |
| --- | --- |
| C[C@@H](CB(O)O)[C@H]1CO[C@H](Cl)C1 | 0.0 |
| C[C@@H](CB(O)O)[C@@H]1CO[C@H](Cl)C1 | 0.5 |
| C[C@@H](CB(O)O)[C@@H]1CO[C@@H](Cl)C1 | 1.5 |
| C[C@@H](CB(O)O)[C@H]1CO[C@@H](Cl)C1 | 2.4 |

### C10H7F (±0.5 kcal/mol)

| isomer | enthalpy above the lowest of these (kcal/mol) |
| --- | --- |
| Fc1ccc2ccccc2c1 | 0.0 |
| C#Cc1c(F)cccc1C=C | 58.0 |
| C#Cc1c(F)ccc2c1CC2 | 69.8 |

### C12H16O2 (±0.6 kcal/mol)

| isomer | enthalpy above the lowest of these (kcal/mol) |
| --- | --- |
| CC(=O)CC[C@@H](O)c1ccc(C)cc1 | 0.0 |
| C=CCC[C@@H](O)c1ccc(OC)cc1 | 28.7 |